## Mushroom cut from gold, Au28, heated, 1.5 ps at each temperature, computed

temperature (K): 300, 700, 1100, 1600, 2200
bonds left from before heating: 99%, 98%, 94%, 78%, 53%
pieces: 1, 1, 1, 1, 1
outcome: bends but holds, bends but holds, bends but holds, rearranges, loses its order and draws into a ball

## Rocket cut from silicon, H44Si40, heated, 1.5 ps at each temperature

| temperature (K) | bonds left from before heating | pieces | outcome |
| --- | --- | --- | --- |
| 300 | 100% | 1 | holds its shape |
| 700 | 100% | 1 | holds its shape |
| 1100 | 100% | 1 | holds its shape |
| 1600 | 100% | 1 | holds its shape |
| 2200 | 100% | 1 | holds its shape |

## Tree cut from lithium fluoride, Li10F10

Root-mean-square spreads of the atoms along three axes (Å): as cut 2.1 × 1.9 × 1.4, relaxed 2.0 × 1.5 × 1.0

Energy released: 14.6 eV, ±2%